## Isomers (computed, gas phase, 298.15 K)

### C9H7F3N2O2 (±0.011 eV)

{"isomer": "O=[N+]([O-])c1ccc(/C=N\\CC(F)(F)F)cc1", "delta_h_relative_to_the_lowest_isomer_listed_ev": 0.259}
{"isomer": "O=[N+]([O-])c1ccc(/C=N/CC(F)(F)F)cc1", "delta_h_relative_to_the_lowest_isomer_listed_ev": 0.000}

### C11H9FN4O3 (±0.013 eV)

{"isomer": "CC(=O)N/C(=N/O)c1ccc(C#C/C=N/O)nc1F", "delta_h_relative_to_the_lowest_isomer_listed_ev": 0.196}
{"isomer": "CC(=O)N/C(=N/O)c1ccc(C#C/C=N\\O)nc1F", "delta_h_relative_to_the_lowest_isomer_listed_ev": 0.180}
{"isomer": "CC(=O)N/C(=N\\O)c1ccc(C#C/C=N/O)nc1F", "delta_h_relative_to_the_lowest_isomer_listed_ev": 0.011}
{"isomer": "CC(=O)N/C(=N\\O)c1ccc(C#C/C=N\\O)nc1F", "delta_h_relative_to_the_lowest_isomer_listed_ev": 0.000}

### C11H20O (±0.01 eV)

{"isomer": "CCO[C@@H]1CC[C@@H]2CCC[C@@H]2C1", "delta_h_relative_to_the_lowest_isomer_listed_ev": 0.129}
{"isomer": "CCO[C@@H]1CC[C@H]2CCC[C@H]2C1", "delta_h_relative_to_the_lowest_isomer_listed_ev": 0.026}
{"isomer": "CCO[C@@H]1CC[C@@H]2CCC[C@H]2C1", "delta_h_relative_to_the_lowest_isomer_listed_ev": 0.001}
{"isomer": "CCO[C@@H]1CC[C@H]2CCC[C@@H]2C1", "delta_h_relative_to_the_lowest_isomer_listed_ev": 0.000}

### C8H10ClNO (±0.02 eV)

{"isomer": "C=CO[C@@H](/C=C\\CCl)CC#N", "delta_h_relative_to_the_lowest_isomer_listed_ev": 2.074}
{"isomer": "COCc1ncccc1CCl", "delta_h_relative_to_the_lowest_isomer_listed_ev": 0.964}
{"isomer": "NCOCc1ccc(Cl)cc1", "delta_h_relative_to_the_lowest_isomer_listed_ev": 0.705}
{"isomer": "Nc1ccc(C[C@@H](O)Cl)cc1", "delta_h_relative_to_the_lowest_isomer_listed_ev": 0.000}

### C8H16FN7OS (±0.012 eV)

{"isomer": "CN(C/C=N\\O)[C@@](C)(CNN)Sc1[nH]nnc1F", "delta_h_relative_to_the_lowest_isomer_listed_ev": 0.066}
{"isomer": "CN(C/C=N/O)[C@@](C)(CNN)Sc1[nH]nnc1F", "delta_h_relative_to_the_lowest_isomer_listed_ev": 0.000}

### C6H8FNO (±0.018 eV)

{"isomer": "C#CCC[C@@H](CF)N=O", "delta_h_relative_to_the_lowest_isomer_listed_ev": 3.817}
{"isomer": "C=C[C@@H]1CC(=O)N(F)C1", "delta_h_relative_to_the_lowest_isomer_listed_ev": 2.077}
{"isomer": "C#CCC(=N)OCCF", "delta_h_relative_to_the_lowest_isomer_listed_ev": 1.835}
{"isomer": "C#CCCC(=N)OCF", "delta_h_relative_to_the_lowest_isomer_listed_ev": 1.696}
{"isomer": "CC#CCN(C=O)CF", "delta_h_relative_to_the_lowest_isomer_listed_ev": 1.274}
{"isomer": "CC(C)c1cc(F)no1", "delta_h_relative_to_the_lowest_isomer_listed_ev": 1.126}
{"isomer": "CC#CCC(=O)NCF", "delta_h_relative_to_the_lowest_isomer_listed_ev": 0.801}
{"isomer": "NC(=O)/C=C/[C@@H]1C[C@@H]1F", "delta_h_relative_to_the_lowest_isomer_listed_ev": 0.664}
{"isomer": "C=C[C@@H]1NC(=O)[C@H]1CF", "delta_h_relative_to_the_lowest_isomer_listed_ev": 0.658}
{"isomer": "C=CCCC(=O)/N=C/F", "delta_h_relative_to_the_lowest_isomer_listed_ev": 0.590}
{"isomer": "NCc1ccc(CF)o1", "delta_h_relative_to_the_lowest_isomer_listed_ev": 0.528}
{"isomer": "N#C[C@@H]1CCC[C@@H](F)O1", "delta_h_relative_to_the_lowest_isomer_listed_ev": 0.000}